**Enthalpies of homolysis, computed (isolated molecules, 298.15 K, some bonds left out, ±2 kJ/mol)**

ClN1CCOC(C2CC2)C1

bond: radicals formed; enthalpy of homolysis (kJ/mol)
Cl-N: chlorine atom, [Cl] + C1COC(C2CC2)C[N]1; 237.4
C-C: ClN1C[CH]OCC1 + [CH]1CC1; 404.7
C-H: ClN1C[CH]OC(C2CC2)C1 + hydrogen atom, [H]; 401.7
C-H: ClN1CCO[C](C2CC2)C1 + hydrogen atom, [H]; 389.2
C-H: ClN1CCOC([C]2CC2)C1 + hydrogen atom, [H]; 444.7
C-H: ClN1CCOC(C2[CH]C2)C1 + hydrogen atom, [H]; 456.1

C=CCCCC(Cl)CN

C-C: vinyl radical, [CH]=C + [CH2]CCC(Cl)CN; 419.1
C-C: allyl radical, [CH2]C=C + [CH2]CC(Cl)CN; 312.1
C-C: [CH2]CC=C + [CH2]C(Cl)CN; 372.6
C-C: [CH2]CCC=C + NC[CH]Cl; 371.6
C-Cl: C=CCCC[CH]CN + chlorine atom, [Cl]; 363.1
C-C: C=CCCC[CH]Cl + [CH2]N; 340.5
C-N: [CH2]C(Cl)CCCC=C + amino radical, [NH2]; 360.1
C-H: [CH]=CCCCC(Cl)CN + hydrogen atom, [H]; 465.0
C-H: C=[C]CCCC(Cl)CN + hydrogen atom, [H]; 450.4
C-H: C=C[CH]CCC(Cl)CN + hydrogen atom, [H]; 353.2
C-H: C=CC[CH]CC(Cl)CN + hydrogen atom, [H]; 415.4
C-H: C=CCC[CH]C(Cl)CN + hydrogen atom, [H]; 409.2
C-H: C=CCCC[C](Cl)CN + hydrogen atom, [H]; 404.9
C-H: C=CCCCC(Cl)[CH]N + hydrogen atom, [H]; 377.0
N-H: C=CCCCC(Cl)C[NH] + hydrogen atom, [H]; 421.5

CC(=O)Oc1cc2ccc(F)cc2o1

C-C: methyl radical, [CH3] + O=[C]Oc1cc2ccc(F)cc2o1; 401.6
C-O: acetyl radical, C[C]=O + [O]c1cc2ccc(F)cc2o1; 231.1
C-O: CC([O])=O + Fc1ccc2c[c]oc2c1; 447.6
C-F: CC(=O)Oc1cc2cc[c]cc2o1 + fluorine atom, [F]; 527.4
C-H: [CH2]C(=O)Oc1cc2ccc(F)cc2o1 + hydrogen atom, [H]; 410.2
C-H: CC(=O)Oc1[c]c2ccc(F)cc2o1 + hydrogen atom, [H]; 507.0
C-H: CC(=O)Oc1cc2[c]cc(F)cc2o1 + hydrogen atom, [H]; 476.9
C-H: CC(=O)Oc1cc2c[c]c(F)cc2o1 + hydrogen atom, [H]; 483.6
C-H: CC(=O)Oc1cc2ccc(F)[c]c2o1 + hydrogen atom, [H]; 492.8

CN(C)COC(=O)NCF

C-N: methyl radical, [CH3] + C[N]COC(=O)NCF; 342.7
C-N: C[N]C + [CH2]OC(=O)NCF; 350.8
C-O: [CH2]N(C)C + [O]C(=O)NCF; 362.7
C-O: CN(C)C[O] + O=[C]NCF; 420.5
C-N: CN(C)CO[C]=O + [NH]CF; 415.2
C-N: CN(C)COC([NH])=O + [CH2]F; 423.3
C-F: [CH2]NC(=O)OCN(C)C + fluorine atom, [F]; 462.5
C-H: [CH2]N(C)COC(=O)NCF + hydrogen atom, [H]; 392.9
C-H: CN(C)[CH]OC(=O)NCF + hydrogen atom, [H]; 403.9
N-H: CN(C)COC(=O)[N]CF + hydrogen atom, [H]; 461.3
C-H: CN(C)COC(=O)N[CH]F + hydrogen atom, [H]; 417.4

CCc1ccc(C=O)[nH]1

C-C: methyl radical, [CH3] + [CH2]c1ccc(C=O)[nH]1; 310.8
C-C: ethyl radical, [CH2]C + O=Cc1cc[c][nH]1; 461.6
C-C: CCc1cc[c][nH]1 + formyl radical, [CH]=O; 467.4
C-H: [CH2]Cc1ccc(C=O)[nH]1 + hydrogen atom, [H]; 424.4
C-H: C[CH]c1ccc(C=O)[nH]1 + hydrogen atom, [H]; 351.7
C-H: CCc1[c]cc(C=O)[nH]1 + hydrogen atom, [H]; 500.0
C-H: CCc1c[c]c(C=O)[nH]1 + hydrogen atom, [H]; 500.1
C-H: CCc1ccc([C]=O)[nH]1 + hydrogen atom, [H]; 385.4
N-H: CCC1=CC=C(C=O)[N]1 + hydrogen atom, [H]; 401.9

CC(=O)Nc1c[nH]c(OC(C)=O)n1

C-C: methyl radical, [CH3] + CC(=O)Oc1nc(N[C]=O)c[nH]1; 373.6
C-N: acetyl radical, C[C]=O + CC(=O)Oc1nc([NH])c[nH]1; 342.4
C-N: CC([NH])=O + CC(=O)Oc1n[c]c[nH]1; 495.9
C-O: CC(=O)Nc1c[nH][c]n1 + CC([O])=O; 445.8
C-O: CC(=O)Nc1c[nH]c([O])n1 + acetyl radical, C[C]=O; 253.5
C-C: CC(=O)Nc1c[nH]c(O[C]=O)n1 + methyl radical, [CH3]; 403.6
C-H: [CH2]C(=O)Nc1c[nH]c(OC(C)=O)n1 + hydrogen atom, [H]; 408.6
N-H: CC(=O)[N]c1c[nH]c(OC(C)=O)n1 + hydrogen atom, [H]; 398.5
C-H: CC(=O)Nc1[c][nH]c(OC(C)=O)n1 + hydrogen atom, [H]; 500.1
N-H: CC(=O)NC1=C[N]C(OC(C)=O)=N1 + hydrogen atom, [H]; 365.5
C-H: [CH2]C(=O)Oc1nc(NC(C)=O)c[nH]1 + hydrogen atom, [H]; 409.7

C#Cc1cc(C(C)C)on1

C-C: [C]#C + CC(C)c1c[c]no1; 592.1
C-C: C#Cc1c[c]on1 + isopropyl radical, C[CH]C; 462.3
C-C: C#Cc1cc([CH]C)on1 + methyl radical, [CH3]; 318.8
C-H: [C]#Cc1cc(C(C)C)on1 + hydrogen atom, [H]; 560.6
C-H: C#Cc1[c]c(C(C)C)on1 + hydrogen atom, [H]; 510.3
C-H: C#Cc1cc([C](C)C)on1 + hydrogen atom, [H]; 353.2
C-H: C#Cc1cc(C([CH2])C)on1 + hydrogen atom, [H]; 430.5

O=CC=CC=Cc1ccco1

C-C: formyl radical, [CH]=O + [CH]=CC=Cc1ccco1; 419.0
C-C: [CH]=CC=O + [CH]=Cc1ccco1; 509.3
C-C: [CH]=CC=CC=O + [c]1ccco1; 540.8
C-H: O=[C]C=CC=Cc1ccco1 + hydrogen atom, [H]; 377.9
C-H: O=C[C]=CC=Cc1ccco1 + hydrogen atom, [H]; 475.1
C-H: O=CC=[C]C=Cc1ccco1 + hydrogen atom, [H]; 406.6
C-H: O=CC=C[C]=Cc1ccco1 + hydrogen atom, [H]; 428.1
C-H: O=CC=CC=[C]c1ccco1 + hydrogen atom, [H]; 448.8
C-H: O=CC=CC=Cc1[c]cco1 + hydrogen atom, [H]; 502.7
C-H: O=CC=CC=Cc1c[c]co1 + hydrogen atom, [H]; 503.1
C-H: O=CC=CC=Cc1cc[c]o1 + hydrogen atom, [H]; 502.0